Isomers of C11H13NO, computed (isolated molecules, 298.15 K, ±2 kJ/mol)

isomer: enthalpy above the lowest of these (kJ/mol)
- CC[C@H](CO)c1ccc(C#N)cc1: 0.0
- C#C[C@H](CO)Cc1ccc(N)cc1: 141.4
- C=C(C)C[C@H](N=O)c1ccccc1: 239.5
- O=N[C@H](CC1CC1)c1ccccc1: 276.5